Isomers of C6H10O2, calculated (gas phase, 298.15 K, machine-learned potential, ±0.18 kcal/mol):

isomer	enthalpy above the lowest of these (kcal/mol)
C/C=C\[C@H](C=O)OC	1.1
C/C=C/[C@H](C=O)OC	0.0